Distorted molecules: computed forces (eV/Å, ±0.009) and positions (Å); atoms in the order of the SMILES, hydrogens last

## CC[C@@H]1O[C@@H]1[C@H]1CO1

Energy above the relaxed shape: 0.295 eV

atom,Fx (eV/Å),Fy (eV/Å),Fz (eV/Å),x (Å),y (Å),z (Å)
C1,-1.017,0.223,-0.267,-1.080,2.028,0.304
C2,4.992,0.440,-0.710,-0.468,1.109,1.305
C3,-1.059,-0.742,0.014,-0.765,-0.313,1.096
O4,0.043,0.216,0.038,0.149,-1.337,1.510
C5,0.025,0.115,-0.014,-0.136,-1.199,0.114
C6,0.029,-0.012,-0.004,0.992,-0.762,-0.746
C7,-0.004,0.004,0.008,1.507,-1.647,-1.788
O8,-0.013,-0.002,0.003,0.641,-0.557,-2.118
H9,0.055,-0.079,0.070,-0.822,1.762,-0.720
H10,0.049,-0.070,0.098,-0.812,3.070,0.465
H11,-0.179,0.234,-0.263,-2.162,1.942,0.408
H12,-0.595,0.170,0.793,-0.597,1.408,2.319
H13,-2.240,-0.178,0.284,0.719,1.208,1.186
H14,-0.075,-0.335,-0.055,-1.797,-0.538,1.349
H15,-0.008,0.011,-0.001,-0.733,-2.001,-0.310
H16,-0.007,0.006,0.006,1.657,-0.016,-0.330
H17,0.006,0.004,0.000,2.529,-1.536,-2.125
H18,-0.002,-0.006,-0.002,1.066,-2.629,-1.907

## CN(C)/C=C/CCC#N

Energy above the relaxed shape: 6.857 eV

atom,Fx (eV/Å),Fy (eV/Å),Fz (eV/Å),x (Å),y (Å),z (Å)
C1,-2.907,-6.137,2.671,-1.582,-2.037,-0.727
N2,3.142,-0.109,5.218,-1.624,-0.736,-0.302
C3,3.673,-3.641,-5.196,-2.200,0.218,-1.101
C4,3.045,-4.176,1.507,-0.579,-0.289,0.527
C5,-8.724,1.914,-3.847,0.247,0.786,0.478
C6,4.606,1.178,-3.717,1.158,1.198,1.388
C7,0.217,0.212,6.960,2.470,1.531,0.264
C8,2.757,-8.171,-4.388,2.782,0.277,-0.231
N9,-1.803,6.421,3.026,3.074,-0.826,-0.724
H10,2.585,-0.109,-3.089,-0.858,-2.333,-1.359
H11,-1.514,2.752,-1.474,-1.204,-2.911,0.136
H12,2.304,1.809,1.278,-2.618,-2.541,-1.172
H13,-1.927,5.132,2.422,-2.462,0.900,-0.471
H14,-3.423,-0.156,-1.696,-2.886,-0.433,-1.479
H15,-1.059,1.471,0.917,-1.462,0.320,-1.976
H16,-2.443,2.739,-2.467,0.068,-1.281,1.325
H17,1.991,-3.095,0.905,-0.355,1.830,-0.065
H18,1.737,-3.606,2.537,1.356,0.637,2.183
H19,-1.050,4.606,1.392,0.927,2.022,1.879
H20,-0.382,-0.389,-1.467,3.236,1.882,1.037
H21,-0.824,1.356,-1.489,2.256,2.298,-0.387

## CSC/N=C\OC(C)=O

Energy above the relaxed shape: 0.541 eV

atom,Fx (eV/Å),Fy (eV/Å),Fz (eV/Å),x (Å),y (Å),z (Å)
C1,-4.273,7.564,3.103,2.389,2.300,0.761
S2,0.905,-0.339,-0.021,0.555,2.124,0.571
C3,-0.135,0.020,0.046,0.377,0.628,1.566
N4,-0.010,0.071,0.032,1.109,-0.496,1.006
C5,-0.011,-0.074,-0.073,0.546,-1.193,0.124
O6,0.008,0.001,0.011,-0.739,-0.940,-0.313
C7,0.055,-0.046,-0.021,-1.230,-1.732,-1.323
C8,0.015,0.006,-0.013,-2.612,-1.294,-1.683
O9,-0.044,0.047,0.027,-0.609,-2.626,-1.823
H10,3.298,-4.956,-2.104,2.890,1.549,0.445
H11,0.126,-0.820,-1.337,2.543,2.586,1.853
H12,0.112,-1.438,0.330,2.581,3.282,0.223
H13,-0.016,-0.041,0.020,-0.696,0.449,1.632
H14,0.006,-0.006,-0.023,0.770,0.825,2.561
H15,-0.016,0.019,0.010,1.028,-2.035,-0.353
H16,-0.010,0.003,0.008,-3.247,-1.328,-0.801
H17,-0.004,-0.008,0.008,-2.582,-0.262,-2.029
H18,-0.004,-0.001,-0.004,-3.004,-1.941,-2.459

## CC(=O)NCN(C)/C=C/CCO

Energy above the relaxed shape: 2.526 eV

atom,Fx (eV/Å),Fy (eV/Å),Fz (eV/Å),x (Å),y (Å),z (Å)
C1,0.005,0.027,-0.001,-1.480,0.426,3.404
C2,0.006,-0.013,0.022,-1.799,1.029,2.058
O3,-0.013,0.009,-0.003,-2.939,1.218,1.677
N4,-0.022,0.007,-0.031,-0.711,1.385,1.314
C5,0.115,-0.033,0.052,-0.835,1.980,-0.004
N6,-0.176,-0.430,-0.280,-0.746,1.047,-1.103
C7,-0.062,-0.158,0.006,-1.863,0.133,-1.229
C8,-1.044,8.783,3.329,0.518,0.516,-1.305
C9,-5.901,-11.803,-4.197,1.063,-0.490,-1.701
C10,4.205,0.322,-0.040,2.251,-1.146,-1.954
C11,-0.202,-0.047,0.208,2.635,-2.192,-0.912
O12,0.012,-0.018,-0.087,2.475,-1.695,0.407
H13,-0.005,-0.010,0.000,-2.312,-0.195,3.716
H14,0.006,-0.009,0.005,-0.564,-0.162,3.385
H15,-0.008,-0.009,-0.010,-1.356,1.229,4.130
H16,0.020,0.014,0.012,0.203,1.154,1.660
H17,0.005,-0.050,-0.029,-1.803,2.472,-0.037
H18,0.006,-0.012,-0.008,-0.046,2.719,-0.122
H19,0.016,0.034,0.002,-2.786,0.673,-1.039
H20,-0.009,-0.027,0.029,-1.884,-0.274,-2.238
H21,-0.047,0.006,-0.036,-1.799,-0.699,-0.518
H22,-0.125,1.221,0.441,1.321,1.214,-1.087
H23,2.389,2.172,0.727,0.050,-1.424,-1.987
H24,1.321,-0.235,-0.124,2.920,-0.290,-1.857
H25,-0.409,0.195,0.026,2.401,-1.572,-2.949
H26,-0.038,0.053,-0.068,3.682,-2.469,-1.012
H27,-0.045,0.042,-0.010,2.030,-3.094,-1.056
H28,0.002,-0.030,0.065,1.609,-1.276,0.424

## O=C1OC[C@@H]1F

Energy above the relaxed shape: 2.667 eV

atom,Fx (eV/Å),Fy (eV/Å),Fz (eV/Å),x (Å),y (Å),z (Å)
O1,6.474,-6.715,3.551,-1.974,1.689,-0.784
C2,-5.709,5.190,-2.210,-0.968,0.660,-0.245
O3,-0.464,1.054,-1.014,-1.075,-0.144,0.861
C4,0.135,0.057,-0.066,0.292,-0.643,0.705
C5,-0.182,0.538,-0.305,0.417,0.115,-0.613
F6,-0.118,-0.183,0.045,1.413,1.041,-0.687
H7,-0.050,0.004,-0.004,0.304,-1.726,0.656
H8,-0.056,0.027,-0.003,0.935,-0.259,1.491
H9,-0.030,0.027,0.008,0.424,-0.498,-1.511

## C/N=C(/Cc1ccc(C(F)(F)F)cc1)[S@@](C)=O

Energy above the relaxed shape: 0.293 eV

atom,Fx (eV/Å),Fy (eV/Å),Fz (eV/Å),x (Å),y (Å),z (Å)
C1,0.031,-0.016,0.021,1.923,-2.611,-2.348
N2,0.023,-0.012,-0.006,2.129,-1.333,-1.688
C3,-0.013,0.016,-0.016,1.285,-0.399,-1.802
C4,0.132,-0.094,-0.009,1.475,0.928,-1.117
C5,-1.046,1.088,-0.780,0.631,1.014,0.132
C6,-0.249,0.193,-0.009,0.974,0.256,1.250
C7,0.015,-0.027,0.021,0.198,0.300,2.401
C8,0.139,0.031,-0.258,-0.933,1.107,2.434
C9,-0.064,0.041,-0.049,-1.813,1.143,3.647
F10,0.008,-0.009,0.003,-2.174,2.392,3.963
F11,0.022,-0.004,-0.009,-1.220,0.616,4.721
F12,0.013,0.000,0.008,-2.950,0.455,3.451
C13,0.324,0.490,-1.652,-1.288,1.868,1.324
C14,1.767,-3.726,5.751,-0.530,1.864,0.107
S15,0.020,-0.026,0.014,-0.241,-0.493,-2.834
C16,0.001,0.000,0.018,-1.224,-1.380,-1.608
O17,-0.014,0.030,-0.005,-0.778,0.887,-2.917
H18,-0.027,0.007,0.007,2.884,-2.965,-2.713
H19,-0.014,-0.004,-0.014,1.216,-2.579,-3.179
H20,0.005,0.007,-0.007,1.570,-3.333,-1.610
H21,0.014,-0.010,0.007,1.203,1.730,-1.800
H22,0.021,-0.003,-0.020,2.532,1.001,-0.868
H23,-0.009,0.029,-0.044,1.854,-0.373,1.215
H24,-0.004,0.008,-0.021,0.471,-0.283,3.269
H25,-0.093,-0.002,0.149,-2.167,2.494,1.357
H26,-0.999,1.990,-3.085,-0.790,2.383,-0.700
H27,0.005,-0.007,-0.008,-1.306,-0.771,-0.710
H28,-0.006,0.011,-0.010,-0.750,-2.336,-1.392
H29,-0.001,0.002,0.000,-2.202,-1.537,-2.056